**Calculated effects of one substituent (isolated molecules, 298.15 K, ±2 kJ/mol)**

Bond dissociation enthalpy

substituent: molecule; product; bond dissociation enthalpy (kJ/mol)
acetamido: C#CC(N)C(=O)NCNC(C)=O; C#CC([NH])C(=O)NCNC(C)=O + [H]; 425.4
methoxycarbonyl: C#CC(N)C(=O)NCC(=O)OC; C#CC([NH])C(=O)NCC(=O)OC + [H]; 425.1
nitro: C#CC(N)C(=O)NC[N+](=O)[O-]; C#CC([NH])C(=O)NC[N+](=O)[O-] + [H]; 427.5
dimethylamino: C#CC(N)C(=O)NCN(C)C; C#CC([NH])C(=O)NCN(C)C + [H]; 425.6
phenyl: C#CC(N)C(=O)NCc1ccccc1; C#CC([NH])C(=O)NCc1ccccc1 + [H]; 424.1
methoxy: C#CC(N)C(=O)NCOC; C#CC([NH])C(=O)NCOC + [H]; 425.1
allyl: C#CC(N)C(=O)NCCC=C; C#CC([NH])C(=O)NCCC=C + [H]; 422.4
carboxy: C#CC(N)C(=O)NCC(=O)O; C#CC([NH])C(=O)NCC(=O)O + [H]; 425.2
vinyl: C#CC(N)C(=O)NCC=C; C#CC([NH])C(=O)NCC=C + [H]; 425.4
tert-butyl: C#CC(N)C(=O)NCC(C)(C)C; C#CC([NH])C(=O)NCC(C)(C)C + [H]; 424.6
mercapto: C#CC(N)C(=O)NCS; C#CC([NH])C(=O)NCS + [H]; 425.3
acetoxy: C#CC(N)C(=O)NCOC(C)=O; C#CC([NH])C(=O)NCOC(C)=O + [H]; 426.6

substituent: molecule; product; bond dissociation enthalpy (kJ/mol)
methylthio: CSc1cc(C)[nH]n1; CSC1=N[N]C(C)=C1 + [H]; 398.9
carboxy: Cc1cc(C(=O)O)n[nH]1; CC1=CC(C(=O)O)=N[N]1 + [H]; 448.1
aminomethyl: Cc1cc(CN)n[nH]1; CC1=CC(CN)=N[N]1 + [H]; 428.3
formyl: Cc1cc(C=O)n[nH]1; CC1=CC(C=O)=N[N]1 + [H]; 448.0
methylsulfonyl: Cc1cc(S(C)(=O)=O)n[nH]1; CC1=CC(S(C)(=O)=O)=N[N]1 + [H]; 447.9
mercapto: Cc1cc(S)n[nH]1; CC1=CC(S)=N[N]1 + [H]; 404.5
acetamido: CC(=O)Nc1cc(C)[nH]n1; CC(=O)NC1=N[N]C(C)=C1 + [H]; 403.3
isopropyl: Cc1cc(C(C)C)n[nH]1; CC1=CC(C(C)C)=N[N]1 + [H]; 428.6
trifluoromethyl: Cc1cc(C(F)(F)F)n[nH]1; CC1=CC(C(F)(F)F)=N[N]1 + [H]; 449.4
hydroxy: Cc1cc(O)n[nH]1; CC1=CC(O)=N[N]1 + [H]; 404.2
chloro: Cc1cc(Cl)n[nH]1; CC1=CC(Cl)=N[N]1 + [H]; 428.2
fluoro: Cc1cc(F)n[nH]1; CC1=CC(F)=N[N]1 + [H]; 429.1

Deprotonation enthalpy

substituent: molecule; product; deprotonation enthalpy (kJ/mol)
acetamido: CC(=O)NCC(N)(C#N)N(C)C; CC(=O)NCC([NH-])(C#N)N(C)C; 1505.0
cyano: CN(C)C(N)(C#N)CC#N; CN(C)C([NH-])(C#N)CC#N; 1516.2
H: CN(C)C(C)(N)C#N; CN(C)C(C)([NH-])C#N; 1557.0
isopropenyl: C=C(C)CC(N)(C#N)N(C)C; C=C(C)CC([NH-])(C#N)N(C)C; 1545.1
amino: CN(C)C(N)(C#N)CN; CN(C)C([NH-])(C#N)CN; 1537.8
methylthio: CSCC(N)(C#N)N(C)C; CSCC([NH-])(C#N)N(C)C; 1538.7
4-(trifluoromethyl)phenyl: CN(C)C(N)(C#N)Cc1ccc(C(F)(F)F)cc1; CN(C)C([NH-])(C#N)Cc1ccc(C(F)(F)F)cc1; 1522.0